Computed reaction enthalpies from bond strengths (isolated molecules, 298.15 K, bond dissociation enthalpies in kJ/mol, ±2 kJ/mol)

CSC1CCCCC1C + chlorine (ClCl) → CSC1CCCCC1Cl + chloromethane (CCl)
Broken: C-C in CSC1CCCCC1C 369.2, Cl-Cl in chlorine (ClCl) 242.0
Formed: C-Cl in CSC1CCCCC1Cl 355.7, C-Cl in chloromethane (CCl) 349.7
ΔH = 611.2 - 705.4 = -94.2 kJ/mol

CSC1CCCCC1N + hydrogen ([H][H]) → aminocyclohexane (NC1CCCCC1) + methanethiol (CS)
Broken: C-S in CSC1CCCCC1N 308.8, H-H in hydrogen ([H][H]) 435.4
Formed: C-H in aminocyclohexane (NC1CCCCC1) 417.6, S-H in methanethiol (CS) 360.3
ΔH = 744.2 - 777.9 = -33.7 kJ/mol